Computed heats of reaction (gas phase, 298.15 K, machine-learned potential, ±3 kJ/mol)

| reaction | type | heat of reaction (kJ/mol) |
| --- | --- | --- |
| CS(=O)c1cncc(C2CC2)c1 + O = CSc1cncc(C2CC2)c1 + OO | reverse of the oxidation of the sulfur atom with hydrogen peroxide | 212.1 |
| CSc1cncc(C2CC2Cl)c1 + Cl = CSc1cncc(C2CC2)c1 + ClCl | reverse of the chlorination of a saturated carbon | 112.8 |
| O=C(O)c1cc(CCO)ccc1[N+](=O)[O-] + O = O=C(O)c1cccc(CCO)c1 + O[N+](=O)[O-] | reverse of the nitration of the aromatic ring with nitric acid | 93.7 |
| COC(=O)c1cccc(CCO)c1 + O = O=C(O)c1cccc(CCO)c1 + CO | reverse of the esterification with methanol | 20.6 |
| CCCC(=O)Nc1ccc(Cl)c(SC)c1 + Cl = CCCC(=O)Nc1cccc(SC)c1 + ClCl | reverse of the chlorination of the aromatic ring | 112.4 |
| CCCC(=O)Nc1cc(SC)cc([N+](=O)[O-])c1 + O = CCCC(=O)Nc1cccc(SC)c1 + O[N+](=O)[O-] | reverse of the nitration of the aromatic ring with nitric acid | 125.4 |
| CN(CCN)C(=O)C(O)Cl + Cl = CN(CCN)C(=O)CO + ClCl | reverse of the chlorination of a saturated carbon | 134.0 |
| CCO + CN(C=O)CCN = CN(CCN)C(=O)CO + C | reverse of the exchange of groups with methane | -36.6 |
| O=[N+]([O-])C1CC(Cl)CC(F)N1 + Cl = O=[N+]([O-])C1CCCC(F)N1 + ClCl | reverse of the chlorination of a saturated carbon | 110.6 |
| O=[N+]([O-])C1(Cl)CCCC(F)N1 + Cl = O=[N+]([O-])C1CCCC(F)N1 + ClCl | reverse of the chlorination of a saturated carbon | 97.8 |
| CSCNC(=O)c1cccc(N)c1Cl + Cl = CSCNC(=O)c1cccc(N)c1 + ClCl | reverse of the chlorination of the aromatic ring | 115.6 |
| CSC(Cl)NC(=O)c1cccc(N)c1 + Cl = CSCNC(=O)c1cccc(N)c1 + ClCl | reverse of the chlorination of a saturated carbon | 117.1 |
| CN(C)c1c(Cc2ccccc2)oc(F)c1Cl + Cl = CN(C)c1cc(F)oc1Cc1ccccc1 + ClCl | reverse of the chlorination of the aromatic ring | 102.5 |
| Cc1ccccc1 + Cc1oc(F)cc1N(C)C = CN(C)c1cc(F)oc1Cc1ccccc1 + C | reverse of the exchange of groups with methane | -19.4 |
| CC(Br)(CBr)C(N)(C#N)Cc1ccc(F)cc1 = C=C(C)C(N)(C#N)Cc1ccc(F)cc1 + BrBr | reverse of the addition of bromine to the C=C bond | 104.2 |
| CC(CBr)C(N)(C#N)Cc1ccc(F)cc1 = C=C(C)C(N)(C#N)Cc1ccc(F)cc1 + Br | reverse of the addition of hydrogen bromide to the C=C bond | 60.2 |
| C[Si](C)(C)C(Cl)C=O + Cl = C[Si](C)(C)CC=O + ClCl | reverse of the chlorination of a saturated carbon | 111.5 |
| COC(O)C[Si](C)(C)C = C[Si](C)(C)CC=O + CO | reverse of the addition of methanol to the carbonyl group | 41.1 |
| CSCC(O)C(Cl)CN + Cl = CSCC(O)CCN + ClCl | reverse of the chlorination of a saturated carbon | 123.6 |
| CS(=O)CC(O)CCN + O = CSCC(O)CCN + OO | reverse of the oxidation of the sulfur atom with hydrogen peroxide | 217.6 |
| CC#CC(O)CO[Si](C)(C)C = CC#CC=CO[Si](C)(C)C + O | reverse of the addition of water to the C=C bond | 14.4 |
| C#CC + CC=CO[Si](C)(C)C = CC#CC=CO[Si](C)(C)C + C | reverse of the exchange of groups with methane | -35.3 |
| CC(=O)CC1CCC1Cl = CC(=O)CC1=CCC1 + Cl | reverse of the addition of hydrogen chloride to the C=C bond | 82.7 |
| CC(=O)CC1(Br)CCC1 = CC(=O)CC1=CCC1 + Br | reverse of the addition of hydrogen bromide to the C=C bond | 84.4 |